Computed conformers (isolated molecules, atoms numbered as in the SMILES, hydrogens last, from a machine-learned potential, ±0.1 kcal/mol)

C=CC[C@@H]1C(=O)OC[C@@H]1CC(=O)O:

conformer,shape,ΔE (kcal/mol)
1,C1-C2-C3-C4 114°; C2-C3-C4-C5 -177°; C8-C9-C10-C11 70°; C9-C10-C11-O12 4°; C10-C11-O13-H25 -179°,0.00
2,C1-C2-C3-C4 -118°; C2-C3-C4-C5 -74°; C8-C9-C10-C11 71°; C9-C10-C11-O12 3°; C10-C11-O13-H25 -179°,0.20
3,C1-C2-C3-C4 126°; C2-C3-C4-C5 54°; C8-C9-C10-C11 177°; C9-C10-C11-O12 -4°; C10-C11-O13-H25 180°,0.40
4,C1-C2-C3-C4 114°; C2-C3-C4-C5 -82°; C8-C9-C10-C11 71°; C9-C10-C11-O12 4°; C10-C11-O13-H25 -179°,1.56
5,C1-C2-C3-C4 -131°; C2-C3-C4-C5 -163°; C8-C9-C10-C11 65°; C9-C10-C11-O12 0°; C10-C11-O13-H25 -180°,1.62

C=CC[C@@H]1C(=O)OC[C@H]1CC(=O)O:

conformer,shape,ΔE (kcal/mol)
1,C1-C2-C3-C4 119°; C2-C3-C4-C5 62°; C8-C9-C10-C11 -64°; C9-C10-C11-O12 6°; C10-C11-O13-H25 -179°,0.00
2,C1-C2-C3-C4 115°; C2-C3-C4-C5 61°; C8-C9-C10-C11 -177°; C9-C10-C11-O12 3°; C10-C11-O13-H25 -179°,0.79
3,C1-C2-C3-C4 118°; C2-C3-C4-C5 62°; C8-C9-C10-C11 63°; C9-C10-C11-O12 -6°; C10-C11-O13-H25 179°,0.95
4,C1-C2-C3-C4 117°; C2-C3-C4-C5 61°; C8-C9-C10-C11 -63°; C9-C10-C11-O12 76°; C10-C11-O13-H25 177°,1.04
5,C1-C2-C3-C4 -124°; C2-C3-C4-C5 179°; C8-C9-C10-C11 -179°; C9-C10-C11-O12 1°; C10-C11-O13-H25 -180°,1.10

C=CC[C@@H]1C(=O)OC[C@H]1CN:

conformer,shape,ΔE (kcal/mol)
1,C1-C2-C3-C4 -122°; C2-C3-C4-C5 -174°; C8-C9-C10-N11 -58°; C9-C10-N11-H23 173°,0.00
2,C1-C2-C3-C4 119°; C2-C3-C4-C5 64°; C8-C9-C10-N11 -178°; C9-C10-N11-H23 179°,0.05
3,C1-C2-C3-C4 115°; C2-C3-C4-C5 61°; C8-C9-C10-N11 63°; C9-C10-N11-H23 -66°,0.94
4,C1-C2-C3-C4 110°; C2-C3-C4-C5 -178°; C8-C9-C10-N11 -57°; C9-C10-N11-H23 172°,0.97
5,C1-C2-C3-C4 112°; C2-C3-C4-C5 59°; C8-C9-C10-N11 -176°; C9-C10-N11-H23 169°,1.01

C=CC[C@@H]1C(=O)OC[C@@H]1Cl:

conformer,shape,ΔE (kcal/mol)
1,C1-C2-C3-C4 -115°; C2-C3-C4-C5 -173°,0.00
2,C1-C2-C3-C4 112°; C2-C3-C4-C5 -180°,0.27
3,C1-C2-C3-C4 8°; C2-C3-C4-C5 -170°,0.75
4,C1-C2-C3-C4 -119°; C2-C3-C4-C5 -74°,0.95
5,C1-C2-C3-C4 -97°; C2-C3-C4-C5 58°,1.53

C=CC[C@@H]1C(=O)OC[C@@H]1OC(F)(F)F:

conformer,shape,ΔE (kcal/mol)
1,C1-C2-C3-C4 -116°; C2-C3-C4-C5 -173°; C8-C9-O10-C11 95°; C9-O10-C11-F12 -178°,0.00
2,C1-C2-C3-C4 111°; C2-C3-C4-C5 -178°; C8-C9-O10-C11 97°; C9-O10-C11-F12 64°,0.26
3,C1-C2-C3-C4 7°; C2-C3-C4-C5 -170°; C8-C9-O10-C11 97°; C9-O10-C11-F12 -177°,0.74
4,C1-C2-C3-C4 -119°; C2-C3-C4-C5 -74°; C8-C9-O10-C11 100°; C9-O10-C11-F12 -177°,0.97
5,C1-C2-C3-C4 -98°; C2-C3-C4-C5 59°; C8-C9-O10-C11 151°; C9-O10-C11-F12 176°,1.49

C=CC[C@@H]1C(=O)OC[C@H]1OC(F)(F)F:

conformer,shape,ΔE (kcal/mol)
1,C1-C2-C3-C4 113°; C2-C3-C4-C5 58°; C8-C9-O10-C11 -87°; C9-O10-C11-F12 176°,0.00
2,C1-C2-C3-C4 115°; C2-C3-C4-C5 60°; C8-C9-O10-C11 -151°; C9-O10-C11-F12 -54°,0.85
3,C1-C2-C3-C4 -120°; C2-C3-C4-C5 -179°; C8-C9-O10-C11 -152°; C9-O10-C11-F12 -176°,1.01
4,C1-C2-C3-C4 114°; C2-C3-C4-C5 60°; C8-C9-O10-C11 -173°; C9-O10-C11-F12 166°,1.04
5,C1-C2-C3-C4 -118°; C2-C3-C4-C5 -178°; C8-C9-O10-C11 -98°; C9-O10-C11-F12 -64°,1.08